**Bond dissociation enthalpies, calculated (gas phase, 298.15 K, some bonds left out, ±0.5 kcal/mol)**

O=[N+]([O-])C1CCCC1Br:

bond: radicals formed; bond dissociation enthalpy (kcal/mol)
- C-N: O=[N+][O-] + BrC1[CH]CCC1; 54.9
- C-Br: O=[N+]([O-])C1[CH]CCC1 + [Br]; 66.9
- C-H: O=[N+]([O-])[C]1CCCC1Br + [H]; 91.2
- C-H: O=[N+]([O-])C1CCC[C]1Br + [H]; 95.1
- C-H: O=[N+]([O-])C1CC[CH]C1Br + [H]; 95.8
- C-H: O=[N+]([O-])C1[CH]CCC1Br + [H]; 96.8
- C-H: O=[N+]([O-])C1C[CH]CC1Br + [H]; 98.8

COC(=O)COC(=O)C(O)N(C)C:

- C-N: COC(=O)COC(=O)[CH]O + C[N]C; 68.1
- C-N: C[N]C(O)C(=O)OCC(=O)OC + [CH3]; 80.9
- C-O: COC(=O)COC(=O)[CH]N(C)C + [OH]; 81.1
- C-H: COC(=O)COC(=O)[C](O)N(C)C + [H]; 81.6
- C-C: COC(=O)CO[C]=O + CN(C)[CH]O; 88.6
- C-O: [CH3] + CN(C)C(O)C(=O)OCC([O])=O; 89.7
- C-C: CO[C]=O + [CH2]OC(=O)C(O)N(C)C; 91.0
- C-H: [CH2]N(C)C(O)C(=O)OCC(=O)OC + [H]; 93.9
- C-H: COC(=O)[CH]OC(=O)C(O)N(C)C + [H]; 94.1
- C-H: [CH2]OC(=O)COC(=O)C(O)N(C)C + [H]; 99.5
- C-O: C[O] + CN(C)C(O)C(=O)OC[C]=O; 100.7
- C-O: COC(=O)C[O] + CN(C)C(O)[C]=O; 102.4
- O-H: COC(=O)COC(=O)C([O])N(C)C + [H]; 108.7

C=COC(=O)Cc1ccc(F)cc1:

- C-O: C=C[O] + O=[C]Cc1ccc(F)cc1; 76.1
- C-C: C=CO[C]=O + [CH2]c1ccc(F)cc1; 80.7
- C-H: C=COC(=O)[CH]c1ccc(F)cc1 + [H]; 83.4
- C-C: [CH2]C(=O)OC=C + Fc1cc[c]cc1; 98.6
- C-O: [CH]=C + [O]C(=O)Cc1ccc(F)cc1; 100.5
- C-H: C=[C]OC(=O)Cc1ccc(F)cc1 + [H]; 113.0
- C-H: C=COC(=O)Cc1[c]cc(F)cc1 + [H]; 113.4
- C-H: [CH]=COC(=O)Cc1ccc(F)cc1 + [H]; 114.1
- C-H: C=COC(=O)Cc1c[c]c(F)cc1 + [H]; 115.3
- C-F: C=COC(=O)Cc1cc[c]cc1 + [F]; 126.6

N#CCNC(=O)c1cccc(C(N)=O)c1:

- C-N: [CH2]C#N + [NH]C(=O)c1cccc(C(N)=O)c1; 84.0
- C-H: N#C[CH]NC(=O)c1cccc(C(N)=O)c1 + [H]; 84.5
- C-N: N#CC[NH] + NC(=O)c1cccc([C]=O)c1; 96.6
- C-N: N#CCNC(=O)c1cccc([C]=O)c1 + [NH2]; 99.0
- C-C: N#CCNC(=O)c1c[c]ccc1 + N[C]=O; 101.2
- C-C: N#CCN[C]=O + NC(=O)c1c[c]ccc1; 103.0
- N-H: N#CC[N]C(=O)c1cccc(C(N)=O)c1 + [H]; 107.4
- C-C: [C]#N + [CH2]NC(=O)c1cccc(C(N)=O)c1; 109.4
- C-H: N#CCNC(=O)c1[c]c(C(N)=O)ccc1 + [H]; 110.7
- N-H: N#CCNC(=O)c1cccc(C([NH])=O)c1 + [H]; 111.0
- C-H: N#CCNC(=O)c1cc[c]c(C(N)=O)c1 + [H]; 111.2
- C-H: N#CCNC(=O)c1[c]ccc(C(N)=O)c1 + [H]; 111.3
- C-H: N#CCNC(=O)c1c[c]cc(C(N)=O)c1 + [H]; 113.3

CC(=O)c1nccc(C#N)n1:

- C-C: [CH3] + N#Cc1ccnc([C]=O)n1; 87.0
- C-C: C[C]=O + N#Cc1ccn[c]n1; 91.3
- C-H: [CH2]C(=O)c1nccc(C#N)n1 + [H]; 95.4
- C-H: CC(=O)c1n[c]cc(C#N)n1 + [H]; 107.3
- C-H: CC(=O)c1nc[c]c(C#N)n1 + [H]; 116.1
- C-C: CC(=O)c1n[c]ccn1 + [C]#N; 122.5

CCC(=O)CC(C)=O:

- C-C: [CH2]C(=O)CC + C[C]=O; 77.5
- C-C: CC[C]=O + [CH2]C(C)=O; 77.6
- C-C: [CH3] + [CH2]C(=O)CC(C)=O; 84.8
- C-C: [CH2]C + CC(=O)C[C]=O; 84.9
- C-C: CCC(=O)C[C]=O + [CH3]; 85.6
- C-H: C[CH]C(=O)CC(C)=O + [H]; 91.2
- C-H: CCC(=O)[CH]C(C)=O + [H]; 91.9
- C-H: [CH2]C(=O)CC(=O)CC + [H]; 96.4
- C-H: [CH2]CC(=O)CC(C)=O + [H]; 101.7